# Computed heats of reaction (gas phase, 298.15 K, from a machine-learned potential, ±0.03 eV)

reaction	type	ΔH (eV)
NCN1CCN(C(N)=O)CC1 + water, O = ammonia, N + NCN1CCN(C(=O)O)CC1	hydrolysis of the C(=O)-N bond	-0.086
NCN1CCN(C(N)=O)CC1 + chlorine, ClCl = NC(=O)N1CCN(C(N)Cl)CC1 + hydrogen chloride, Cl	chlorination of a saturated carbon	-1.571
NCN1CCN(C2CC2)CC1 + hydrogen, [H][H] = CC(C)N1CCN(CN)CC1	opening of the three-membered ring with hydrogen	-1.521
NCN1CCN(C2CC2)CC1 + hydrogen, [H][H] = CCCN1CCN(CN)CC1	opening of the three-membered ring with hydrogen	-1.471
NCN1CCN(C=O)CC1 + hydrogen peroxide, OO = NCN1CCN(C(=O)O)CC1 + water, O	oxidation of the C(=O)-H group with hydrogen peroxide	-3.562
NCN1CCN(C=O)CC1 + chlorine, ClCl = NC(Cl)N1CCN(C=O)CC1 + hydrogen chloride, Cl	chlorination of a saturated carbon	-1.577
NCN1CCN(F)CC1 + chlorine, ClCl = NC(Cl)N1CCN(F)CC1 + hydrogen chloride, Cl	chlorination of a saturated carbon	-1.587
NCN1CCN(F)CC1 + chlorine, ClCl = NCN1CCN(F)CC1Cl + hydrogen chloride, Cl	chlorination of a saturated carbon	-1.398